# Vibrations, computed (gas phase, harmonic)

## CN[C@]12CCN[C@@](C)(N(C)C)C[C@@H]1CSCC2, C13H27N3S

Frequencies (harmonic, cm-1): 65, 74, 90, 128, 151, 179, 207, 214, 220, 226, 234, 242, 247, 271, 278, 296, 304, 330, 349, 366, 382, 412, 422, 445, 462, 485, 515, 524, 557, 584, 620, 680, 701, 714, 725, 773, 777, 829, 838, 879, 901, 916, 938, 973, 982, 988, 997, 1043, 1060, 1070, 1072, 1088, 1110, 1118, 1122, 1136, 1142, 1156, 1168, 1175, 1187, 1194, 1200, 1218, 1227, 1256, 1262, 1280, 1285, 1298, 1305, 1324, 1334, 1342, 1361, 1382, 1386, 1393, 1402, 1412, 1434, 1461, 1466, 1477, 1479, 1482, 1485, 1489, 1492, 1494, 1500, 1505, 1509, 1513, 1514, 1517, 1523, 1532, 1542, 2954, 2959, 2986, 3029, 3029, 3034, 3039, 3043, 3046, 3050, 3058, 3072, 3077, 3080, 3082, 3086, 3089, 3092, 3102, 3111, 3114, 3115, 3135, 3141, 3159, 3514, 3530
Zero-point energy: 251.8 kcal/mol
Entropy at 298.15 K (vibrations below 60 cm^-1 counted as 60): 546.4 J/(mol K)
Rotational constants (GHz): 0.652, 0.330, 0.292

## CN[C@]12CCOC[C@]1(B(O)O)CC[C@H](S(=O)(=O)C1CNNC1)[C@H]2S, C13H26BN3O5S2

Frequencies (harmonic, cm-1): 25, 36, 59, 71, 82, 102, 107, 121, 127, 137, 163, 194, 199, 207, 215, 233, 237, 250, 258, 274, 289, 304, 316, 321, 353, 368, 372, 378, 392, 418, 448, 470, 471, 503, 520, 541, 572, 587, 600, 646, 660, 677, 699, 732, 744, 764, 777, 791, 821, 836, 847, 855, 860, 876, 910, 912, 919, 946, 959, 960, 969, 987, 1014, 1018, 1033, 1058, 1070, 1076, 1079, 1093, 1097, 1108, 1120, 1127, 1136, 1151, 1158, 1160, 1163, 1167, 1185, 1199, 1208, 1232, 1243, 1254, 1263, 1278, 1281, 1294, 1299, 1307, 1335, 1338, 1343, 1350, 1367, 1372, 1373, 1377, 1385, 1390, 1407, 1414, 1430, 1443, 1466, 1491, 1492, 1495, 1501, 1505, 1508, 1510, 1513, 1523, 1538, 1541, 2700, 2989, 3031, 3035, 3036, 3051, 3052, 3061, 3073, 3079, 3084, 3091, 3093, 3097, 3109, 3118, 3119, 3121, 3123, 3128, 3134, 3496, 3516, 3589, 3664, 3841
Zero-point energy: 264.7 kcal/mol
Entropy at 298.15 K (vibrations below 60 cm^-1 counted as 60): 665.2 J/(mol K)
Rotational constants (GHz): 0.427, 0.143, 0.134

## CN[C@]12CCOC[C@@]1(B(O)O)CC[C@H](S(=O)(=O)C1CNNC1)[C@@H]2S, C13H26BN3O5S2

Frequencies (harmonic, cm-1): 34, 48, 65, 84, 88, 100, 110, 133, 140, 145, 159, 177, 186, 198, 216, 227, 239, 247, 261, 269, 296, 317, 318, 337, 363, 364, 366, 373, 394, 411, 431, 458, 489, 509, 523, 540, 564, 579, 591, 595, 632, 664, 686, 720, 734, 772, 774, 804, 826, 851, 854, 872, 900, 904, 915, 924, 944, 957, 967, 972, 984, 990, 1006, 1029, 1036, 1045, 1056, 1078, 1082, 1089, 1094, 1098, 1112, 1120, 1133, 1139, 1148, 1160, 1166, 1181, 1194, 1214, 1229, 1245, 1254, 1264, 1272, 1273, 1288, 1307, 1313, 1320, 1327, 1336, 1344, 1345, 1358, 1367, 1372, 1379, 1388, 1391, 1395, 1418, 1427, 1439, 1460, 1474, 1485, 1495, 1505, 1508, 1510, 1512, 1518, 1520, 1531, 1533, 2728, 2962, 2971, 3023, 3040, 3050, 3059, 3068, 3070, 3078, 3082, 3088, 3095, 3099, 3103, 3108, 3124, 3128, 3130, 3136, 3145, 3496, 3518, 3530, 3585, 3846
Zero-point energy: 264.7 kcal/mol
Entropy at 298.15 K (vibrations below 60 cm^-1 counted as 60): 662.3 J/(mol K)
Rotational constants (GHz): 0.351, 0.162, 0.149

## CN[C@]12CN[C@H]([C@@H](O)C3CCCC3)C[C@@H]1C[C@H](OC)CN2, C16H31N3O2

Frequencies (harmonic, cm-1): 24, 37, 52, 58, 76, 80, 90, 111, 139, 168, 191, 192, 209, 211, 226, 233, 254, 274, 285, 314, 331, 343, 360, 398, 413, 427, 440, 479, 496, 518, 529, 564, 582, 593, 631, 650, 701, 738, 769, 772, 779, 832, 842, 844, 896, 900, 911, 918, 934, 960, 965, 970, 997, 1004, 1008, 1039, 1051, 1054, 1072, 1081, 1098, 1110, 1113, 1128, 1131, 1145, 1148, 1155, 1161, 1169, 1173, 1179, 1184, 1193, 1213, 1215, 1226, 1232, 1242, 1246, 1266, 1268, 1283, 1299, 1302, 1305, 1315, 1320, 1329, 1337, 1346, 1346, 1358, 1363, 1368, 1380, 1384, 1392, 1397, 1404, 1414, 1446, 1457, 1472, 1475, 1482, 1491, 1493, 1497, 1498, 1501, 1503, 1506, 1509, 1511, 1518, 1521, 1524, 1536, 2961, 2968, 2978, 2986, 3000, 3010, 3011, 3013, 3014, 3022, 3023, 3038, 3046, 3058, 3059, 3060, 3065, 3073, 3079, 3087, 3087, 3098, 3098, 3112, 3119, 3126, 3138, 3505, 3529, 3546, 3843
Zero-point energy: 297.8 kcal/mol
Entropy at 298.15 K (vibrations below 60 cm^-1 counted as 60): 631.3 J/(mol K)
Rotational constants (GHz): 0.678, 0.136, 0.128

## CN[C@]12CN[C@H]([C@@H](O)C3CCCC3)C[C@@H]1C[C@@H](OC)CN2, C16H31N3O2

Frequencies (harmonic, cm-1): 14, 35, 46, 60, 77, 88, 97, 107, 142, 166, 186, 199, 223, 236, 247, 261, 274, 283, 296, 323, 338, 365, 400, 417, 434, 455, 482, 506, 531, 549, 555, 573, 593, 610, 654, 660, 686, 740, 758, 790, 808, 847, 851, 855, 870, 884, 909, 923, 936, 939, 947, 959, 993, 1008, 1017, 1031, 1040, 1048, 1066, 1082, 1088, 1097, 1114, 1120, 1133, 1134, 1143, 1150, 1159, 1171, 1172, 1186, 1191, 1198, 1201, 1209, 1223, 1224, 1250, 1252, 1261, 1266, 1294, 1304, 1310, 1313, 1330, 1333, 1341, 1348, 1352, 1355, 1357, 1368, 1380, 1381, 1382, 1395, 1398, 1402, 1404, 1458, 1460, 1474, 1478, 1483, 1486, 1487, 1490, 1493, 1496, 1497, 1502, 1507, 1511, 1516, 1518, 1518, 1535, 2931, 2983, 3001, 3013, 3018, 3021, 3024, 3028, 3028, 3036, 3038, 3041, 3048, 3051, 3055, 3059, 3074, 3080, 3092, 3092, 3094, 3098, 3102, 3105, 3113, 3124, 3138, 3462, 3506, 3559, 3714
Zero-point energy: 298.5 kcal/mol
Entropy at 298.15 K (vibrations below 60 cm^-1 counted as 60): 621.7 J/(mol K)
Rotational constants (GHz): 0.566, 0.154, 0.134

## CN[C@]12CN[C@H](Cl)O[C@]1(P(C)C)CC[C@H]2C(C)C, C13H26ClN2OP

Frequencies (harmonic, cm-1): 47, 69, 82, 102, 114, 134, 163, 173, 195, 204, 222, 229, 241, 252, 263, 269, 272, 290, 300, 319, 329, 344, 353, 378, 388, 396, 432, 435, 477, 493, 519, 598, 629, 648, 682, 697, 718, 749, 781, 812, 843, 849, 869, 874, 889, 902, 908, 918, 934, 962, 971, 974, 980, 1012, 1026, 1042, 1060, 1100, 1103, 1129, 1136, 1150, 1158, 1173, 1184, 1196, 1208, 1232, 1235, 1238, 1269, 1302, 1314, 1321, 1328, 1332, 1336, 1342, 1355, 1371, 1394, 1406, 1408, 1426, 1463, 1466, 1466, 1477, 1481, 1486, 1492, 1496, 1502, 1505, 1509, 1513, 1514, 1523, 1524, 1533, 2982, 3026, 3029, 3034, 3036, 3038, 3060, 3066, 3068, 3076, 3082, 3087, 3097, 3102, 3104, 3112, 3115, 3116, 3121, 3129, 3146, 3152, 3160, 3161, 3508, 3560
Zero-point energy: 243.1 kcal/mol
Entropy at 298.15 K (vibrations below 60 cm^-1 counted as 60): 587.0 J/(mol K)
Rotational constants (GHz): 0.499, 0.301, 0.246